Reaction energies, computed (gas phase, 298.15 K, ±0.7 kcal/mol)

reaction: ΔH (kcal/mol)
CS(=O)COC=CCC(=O)O + chlorine (ClCl) = CS(=O)C(Cl)OC=CCC(=O)O + hydrogen chloride (Cl): -29.1
CS(=O)COC=CCC(=O)O + methylamine (CN) = CNC(=O)CC=COCS(C)=O + water (O): -6.8
CS(=O)COC=CCC(=O)O + 1,3-butadiene (C=CC=C) = CS(=O)COC1CC=CCC1CC(=O)O: -38.0
CS(=O)COC=CCC(=O)O + water (O) = CS(=O)COCC(O)CC(=O)O: -9.5
CS(=O)COC=CCF + hydrogen bromide (Br) = CS(=O)COCC(Br)CF: -15.6
CS(=O)COC=CCF + 1,3-butadiene (C=CC=C) = CS(=O)COC1CC=CCC1CF: -42.4
CS(=O)COC=CCF + hydrogen chloride (Cl) = CS(=O)COCC(Cl)CF: -12.3
CS(=O)COC=CCF + hydrogen chloride (Cl) = CS(=O)COC(Cl)CCF: -19.0
CSC=COCC(F)(F)F + methane (C) = CCOC=CSC + fluoroform (FC(F)F): 3.7
CSC=COCC(F)(F)F + methane (C) = CC(F)(F)F + COC=CSC: 0.4
CSC=COCC(F)(F)F + chlorine (ClCl) = FC(F)(F)COC=CSCCl + hydrogen chloride (Cl): -27.3
CSC=COCC(F)(F)F + water (O) = CSC(O)COCC(F)(F)F: -8.5